**Vibrations (computed, isolated molecules, harmonic)**

CC(=O)Oc1cccc2cc(N)[nH]c12, C10H10N2O2

Vibrational wavenumbers, cm⁻¹: 53, 69, 79, 129, 140, 214, 232, 250, 282, 320, 352, 370, 485, 525, 533, 552, 580, 590, 607, 621, 650, 696, 718, 743, 762, 786, 804, 884, 890, 937, 967, 1014, 1020, 1062, 1071, 1084, 1124, 1176, 1197, 1241, 1259, 1291, 1316, 1366, 1389, 1410, 1473, 1481, 1488, 1496, 1532, 1613, 1634, 1667, 1683, 1796, 3067, 3146, 3183, 3187, 3200, 3212, 3251, 3548, 3603, 3652
Zero-point energy: 118.3 kcal/mol
Entropy at 298.15 K (vibrations below 60 cm^-1 counted as 60): 458.9 J/(mol K)
Rotational constants (GHz): 0.967, 0.628, 0.395

CC(=O)Oc1cccc2cc(S(C)(=O)=O)[nH]c12, C11H11NO4S

Vibrational wavenumbers, cm⁻¹: 33, 43, 60, 67, 78, 96, 141, 184, 212, 218, 241, 283, 291, 324, 335, 342, 410, 447, 498, 513, 527, 552, 559, 579, 601, 618, 651, 669, 738, 746, 782, 791, 835, 879, 903, 934, 959, 977, 980, 989, 1014, 1060, 1072, 1085, 1127, 1178, 1183, 1234, 1261, 1270, 1322, 1348, 1354, 1381, 1387, 1411, 1446, 1459, 1462, 1465, 1480, 1487, 1529, 1567, 1624, 1674, 1808, 3059, 3068, 3144, 3164, 3178, 3186, 3193, 3204, 3215, 3265, 3660
Zero-point energy: 131.7 kcal/mol
Entropy at 298.15 K (vibrations below 60 cm^-1 counted as 60): 535.2 J/(mol K)
Rotational constants (GHz): 0.655, 0.311, 0.226

CC(=O)c1cc2cccc(Br)c2[nH]1, C10H8BrNO

Vibrational wavenumbers, cm⁻¹: 59, 90, 93, 97, 148, 179, 258, 276, 300, 343, 403, 496, 525, 535, 570, 573, 583, 625, 676, 684, 749, 778, 826, 858, 908, 937, 955, 975, 995, 1049, 1066, 1108, 1157, 1202, 1221, 1255, 1340, 1342, 1384, 1404, 1454, 1463, 1477, 1484, 1531, 1572, 1607, 1666, 1729, 3050, 3122, 3168, 3190, 3204, 3214, 3253, 3649
Zero-point energy: 98.4 kcal/mol
Entropy at 298.15 K (vibrations below 60 cm^-1 counted as 60): 452.5 J/(mol K)
Rotational constants (GHz): 0.935, 0.391, 0.276

CC(=O)c1cc2cccc(C)c2[nH]1, C11H11NO

Vibrational wavenumbers, cm⁻¹: 61, 88, 95, 126, 136, 180, 240, 260, 281, 338, 411, 488, 509, 516, 547, 568, 578, 594, 630, 682, 727, 759, 777, 827, 868, 906, 954, 975, 978, 995, 1048, 1063, 1065, 1085, 1115, 1182, 1204, 1251, 1282, 1344, 1356, 1388, 1411, 1418, 1451, 1465, 1477, 1484, 1493, 1505, 1540, 1577, 1641, 1660, 1722, 3028, 3050, 3086, 3123, 3131, 3167, 3175, 3188, 3204, 3251, 3660
Zero-point energy: 122.1 kcal/mol
Entropy at 298.15 K (vibrations below 60 cm^-1 counted as 60): 445.8 J/(mol K)
Rotational constants (GHz): 1.743, 0.530, 0.409

CC(=O)c1cc2cccc(CN)c2[nH]1, C11H12N2O

Vibrational wavenumbers, cm⁻¹: 58, 82, 93, 102, 115, 156, 212, 257, 266, 310, 322, 382, 418, 494, 538, 548, 566, 590, 597, 632, 650, 706, 725, 760, 781, 826, 871, 873, 913, 957, 974, 979, 994, 1036, 1047, 1075, 1092, 1114, 1176, 1186, 1202, 1252, 1267, 1306, 1344, 1369, 1389, 1410, 1422, 1461, 1468, 1477, 1484, 1512, 1535, 1572, 1637, 1656, 1660, 1727, 3006, 3050, 3053, 3122, 3167, 3171, 3187, 3204, 3251, 3501, 3589, 3616
Zero-point energy: 133.7 kcal/mol
Entropy at 298.15 K (vibrations below 60 cm^-1 counted as 60): 465.1 J/(mol K)
Rotational constants (GHz): 1.162, 0.511, 0.361

CC(=O)c1cc2cccc(O)c2[nH]1, C10H9NO2

Vibrational wavenumbers, cm⁻¹: 63, 89, 98, 127, 196, 251, 252, 291, 329, 341, 434, 505, 517, 547, 557, 573, 596, 598, 630, 685, 737, 740, 779, 824, 870, 873, 956, 964, 994, 1048, 1049, 1079, 1108, 1173, 1205, 1230, 1253, 1297, 1352, 1384, 1403, 1422, 1463, 1475, 1478, 1484, 1539, 1582, 1634, 1690, 1726, 3050, 3123, 3167, 3171, 3192, 3208, 3253, 3662, 3843
Zero-point energy: 107.4 kcal/mol
Entropy at 298.15 K (vibrations below 60 cm^-1 counted as 60): 435.6 J/(mol K)
Rotational constants (GHz): 1.788, 0.527, 0.408